A relaxed molecule, calculated positions (Å). Atoms in the order of the SMILES, hydrogens last

atom	x (Å)	y (Å)	z (Å)
N1	2.063	1.839	-0.213
C2	0.716	2.400	-0.170
C3	-0.182	1.623	-1.090
C4	-1.648	1.528	-0.821
C5	-0.780	0.303	-0.641
C6	-0.526	-0.211	0.713
C7	-0.287	-1.483	1.015
O8	-0.275	-2.443	0.007
C9	0.117	-3.671	0.383
F10	0.090	-4.453	-0.678
F11	1.353	-3.677	0.887
F12	-0.681	-4.195	1.318
H13	2.688	2.354	0.391
H14	2.046	0.883	0.121
H15	0.277	2.425	0.834
H16	0.769	3.434	-0.514
H17	0.126	1.643	-2.126
H18	-2.333	1.539	-1.655
H19	-2.018	1.993	0.082
H20	-0.856	-0.456	-1.405
H21	-0.543	0.476	1.548
H22	-0.115	-1.849	2.014

Bonds of each atom but hydrogen, with their lengths:
N1: C2 1.460, H13 1.010, H14 1.013
C2: N1 1.460, C3 1.502, H15 1.096, H16 1.091
C3: C2 1.502, C4 1.493, C5 1.517, H17 1.081
C4: C3 1.493, C5 1.512, H18 1.079, H19 1.081
C5: C3 1.517, C4 1.512, C6 1.470, H20 1.080
C6: C5 1.470, C7 1.329, H21 1.081
C7: C6 1.329, O8 1.392, H22 1.078
O8: C7 1.392, C9 1.343
C9: O8 1.343, F10 1.318, F11 1.335, F12 1.336
F10: C9 1.318
F11: C9 1.335
F12: C9 1.336

Double bond: C6=C7

SMILES: NC[C@@H]1C[C@@H]1/C=C\OC(F)(F)F